## Bond dissociation enthalpy by substituent, computed (isolated molecules, 298.15 K, ±1.9 kJ/mol)

substituent	molecule	product	bond dissociation enthalpy (kJ/mol)
methylthio	CSCC(O)(O)C(C)(C)C	CSC[C](O)C(C)(C)C + [OH]	410.8
2-furyl	CC(C)(C)C(O)(O)Cc1ccco1	CC(C)(C)[C](O)Cc1ccco1 + [OH]	414.9
4-aminophenyl	CC(C)(C)C(O)(O)Cc1ccc(N)cc1	CC(C)(C)[C](O)Cc1ccc(N)cc1 + [OH]	416.2
4-fluorophenyl	CC(C)(C)C(O)(O)Cc1ccc(F)cc1	CC(C)(C)[C](O)Cc1ccc(F)cc1 + [OH]	417.1
4-pyridyl	CC(C)(C)C(O)(O)Cc1ccncc1	CC(C)(C)[C](O)Cc1ccncc1 + [OH]	417.3
H	CC(C)(C)C(C)(O)O	C[C](O)C(C)(C)C + [OH]	417.7